**Computed tautomeric equilibria (isolated molecules, 298.15 K, ±2 kJ/mol)**

tautomer A: tautomer B | ΔH (A to B) (kJ/mol) | ΔG (A to B) (kJ/mol) | B at equilibrium (%)
- CC(=O)N=c1[nH]cccc1S(C)(=O)=O: CC(=O)Nc1ncccc1S(C)(=O)=O | -26.0 | -25.0 | >99
- CC(O)=Nc1ncccc1S(C)(=O)=O: CC(=O)Nc1ncccc1S(C)(=O)=O | -17.9 | -18.2 | >99
- C=C(O)N=c1[nH]cccc1S(C)(=O)=O: CC(=O)Nc1ncccc1S(C)(=O)=O | -131.8 | -132.0 | >99
- C=C(O)Nc1ncccc1S(C)(=O)=O: CC(=O)Nc1ncccc1S(C)(=O)=O | -68.2 | -70.4 | >99
- OC1=CC(Cl)CO1: O=C1CC(Cl)CO1 | -85.2 | -84.1 | >99
- CSC1COC(O)=C1CN: CSC1COC(=O)C1CN | -77.8 | -79.3 | >99
- CN(C)COC(O)=C(N)S: CN(C)COC(=O)C(N)S | -102.3 | -103.8 | >99
- CN(C)COC(O)C(=N)S: CN(C)COC(=O)C(N)S | -69.7 | -74.4 | >99
- CN(C)COC(O)C(N)=S: CN(C)COC(=O)C(N)S | -28.8 | -35.3 | >99
- CC(O)=NC1CC(C2CC2)=C(O)O1: CC(=O)NC1CC(C2CC2)C(=O)O1 | -139.5 | -142.0 | >99
- CC(=O)NC1CC(C2CC2)=C(O)O1: CC(=O)NC1CC(C2CC2)C(=O)O1 | -97.6 | -97.3 | >99
- C=C(O)NC1CC(C2CC2)=C(O)O1: CC(=O)NC1CC(C2CC2)C(=O)O1 | -190.5 | -190.9 | >99
- C=C(O)NC1CC(C2CC2)C(=O)O1: CC(=O)NC1CC(C2CC2)C(=O)O1 | -104.0 | -107.4 | >99
- N#CC=CC=C(O)CC=O: N#CCC=CC(=O)CC=O | -4.0 | -6.0 | 92
- N#CCC=CC(O)=CC=O: N#CCC=CC(=O)CC=O | 20.2 | 15.5 | <1
- N#CC=CC=C(O)C=CO: N#CCC=CC(=O)CC=O | -17.2 | -21.4 | >99
- N#CCC=CC(=O)C=CO: N#CCC=CC(=O)CC=O | 24.1 | 19.8 | <1
- COC=CC(=CO)c1ccc(F)cc1: COC=CC(C=O)c1ccc(F)cc1 | -1.6 | -4.4 | 86
- OC1=CCC(O)CC1C(F)(F)F: O=C1CCC(O)CC1C(F)(F)F | -39.9 | -40.0 | >99
- OC1=C(C(F)(F)F)CC(O)CC1: O=C1CCC(O)CC1C(F)(F)F | -29.9 | -29.8 | >99